# Calculated geometry (gas phase, Å, at the energy minimum)

## NC[C@@H]1CC[C@H](CO)[C@@H](CN)C1, C9H20N2O

Rotational constants (GHz): 1.571, 0.544, 0.441

32
NC[C@@H]1CC[C@H](CO)[C@@H](CN)C1 C9H20N2O
N -3.22 0.76 -2.02
C -1.86 0.48 -2.49
C -0.85 0.67 -1.37
C 0.57 0.39 -1.85
C 1.59 0.78 -0.78
C 1.05 0.61 0.65
C 2.20 0.54 1.65
O 2.96 -0.64 1.53
C 0.08 -0.58 0.67
C -0.33 -1.04 2.06
N 0.68 -1.93 2.66
C -1.17 -0.21 -0.15
H -3.30 1.74 -1.77
H -3.89 0.58 -2.75
H -1.56 1.09 -3.35
H -1.83 -0.57 -2.81
H -0.89 1.72 -1.07
H 0.66 -0.68 -2.07
H 0.78 0.91 -2.78
H 1.89 1.82 -0.92
H 2.49 0.17 -0.87
H 0.46 1.50 0.92
H 1.81 0.64 2.67
H 2.87 1.38 1.47
H 2.42 -1.32 1.97
H 0.59 -1.42 0.19
H -0.46 -0.17 2.71
H -1.31 -1.53 2.00
H 0.60 -2.85 2.24
H 0.50 -2.05 3.65
H -1.88 0.30 0.49
H -1.66 -1.12 -0.49

## NC[C@@H]1CC[C@H](CO)[C@H](CN)C1, C9H20N2O

Rotational constants (GHz): 1.481, 0.552, 0.463

32
NC[C@@H]1CC[C@H](CO)[C@H](CN)C1 C9H20N2O
N -3.37 -1.35 1.51
C -2.71 -0.05 1.44
C -1.19 -0.05 1.27
C -0.65 1.38 1.33
C 0.87 1.39 1.17
C 1.33 0.75 -0.14
C 1.01 1.62 -1.35
O 1.91 1.44 -2.43
C 0.76 -0.68 -0.24
C 1.09 -1.39 -1.55
N 2.52 -1.31 -1.87
C -0.76 -0.71 -0.03
H -2.96 -1.91 2.25
H -3.24 -1.86 0.65
H -2.96 0.50 2.35
H -3.16 0.50 0.61
H -0.76 -0.61 2.11
H -0.93 1.85 2.27
H -1.11 1.97 0.53
H 1.25 2.41 1.24
H 1.31 0.83 2.01
H 2.42 0.68 -0.10
H -0.02 1.45 -1.69
H 1.07 2.67 -1.06
H 2.33 0.57 -2.32
H 1.21 -1.26 0.58
H 0.54 -0.91 -2.36
H 0.73 -2.42 -1.48
H 2.73 -1.86 -2.69
H 3.07 -1.68 -1.11
H -1.10 -1.75 -0.06
H -1.24 -0.19 -0.86

## NC[C@@H]1CC[C@@H](Cl)[C@@](O)(C=O)C1, C8H14ClNO2

Rotational constants (GHz): 1.338, 0.517, 0.435

26
NC[C@@H]1CC[C@@H](Cl)[C@@](O)(C=O)C1 C8H14ClNO2
N 2.89 1.28 1.18
C 1.45 1.54 1.14
C 0.71 0.39 0.48
C 1.12 0.19 -0.97
C 0.35 -0.96 -1.61
C -1.14 -0.71 -1.53
Cl -2.03 -2.09 -2.25
C -1.66 -0.45 -0.11
O -2.98 0.02 -0.17
C -1.63 -1.73 0.71
O -2.61 -2.15 1.27
C -0.80 0.63 0.56
H 3.09 0.57 1.87
H 3.39 2.11 1.46
H 1.02 1.73 2.12
H 1.30 2.44 0.54
H 0.96 -0.53 1.04
H 2.20 0.01 -1.03
H 0.92 1.12 -1.52
H 0.60 -1.90 -1.12
H 0.63 -1.07 -2.66
H -1.42 0.16 -2.13
H -3.53 -0.64 0.28
H -0.66 -2.25 0.80
H -1.13 0.73 1.59
H -1.04 1.57 0.05

## NC[C@@H]1CC[C@H](Cl)[C@@](O)(C=O)C1, C8H14ClNO2

Rotational constants (GHz): 1.157, 0.667, 0.513

26
NC[C@@H]1CC[C@H](Cl)[C@@](O)(C=O)C1 C8H14ClNO2
N 2.03 1.50 -1.34
C 0.61 1.69 -1.05
C -0.18 0.41 -1.32
C -1.63 0.55 -0.84
C -1.75 0.48 0.68
C -1.14 -0.82 1.18
Cl -1.34 -0.96 2.96
C 0.34 -0.93 0.80
O 1.10 0.09 1.39
C 0.86 -2.28 1.26
O 1.80 -2.38 2.01
C 0.44 -0.86 -0.73
H 2.47 2.40 -1.50
H 2.49 1.10 -0.53
H 0.44 2.02 -0.02
H 0.22 2.46 -1.71
H -0.18 0.27 -2.40
H -2.24 -0.24 -1.29
H -2.04 1.50 -1.19
H -1.23 1.30 1.16
H -2.80 0.52 0.99
H -1.68 -1.67 0.76
H 1.64 -0.35 2.07
H 0.34 -3.17 0.86
H -0.07 -1.73 -1.15
H 1.49 -0.92 -1.01

## NC[C@@H]1CC[C@H](Cl)[C@](O)(C=O)C1, C8H14ClNO2

Rotational constants (GHz): 1.015, 0.637, 0.495

26
NC[C@@H]1CC[C@H](Cl)[C@](O)(C=O)C1 C8H14ClNO2
N 1.55 2.44 1.38
C 1.70 1.74 0.10
C 0.95 0.42 0.12
C 1.18 -0.35 -1.18
C 0.43 -1.68 -1.18
C -1.05 -1.51 -0.91
Cl -1.84 -0.70 -2.31
C -1.28 -0.71 0.39
O -0.80 -1.52 1.44
C -2.76 -0.46 0.62
O -3.33 -0.95 1.56
C -0.54 0.62 0.36
H 2.03 1.94 2.11
H 1.97 3.36 1.33
H 1.27 2.38 -0.68
H 2.74 1.55 -0.17
H 1.34 -0.18 0.95
H 0.84 0.26 -2.02
H 2.24 -0.53 -1.33
H 0.82 -2.32 -0.38
H 0.57 -2.21 -2.12
H -1.55 -2.47 -0.82
H -1.57 -1.72 1.99
H -3.28 0.20 -0.09
H -0.70 1.14 1.30
H -0.95 1.25 -0.44

## NC[C@@H]1CC[C@H](NC(F)(F)F)CCC[C@H]1C=O, C11H19F3N2O

Rotational constants (GHz): 0.765, 0.246, 0.243

36
NC[C@@H]1CC[C@H](NC(F)(F)F)CCC[C@H]1C=O C11H19F3N2O
N 2.14 3.16 0.74
C 2.39 1.86 0.14
C 1.15 0.96 0.12
C 1.51 -0.27 -0.73
C 0.99 -1.62 -0.22
C -0.49 -1.70 0.10
N -0.74 -3.04 0.68
C -1.62 -3.11 1.75
F -1.82 -4.38 2.09
F -2.85 -2.58 1.52
F -1.15 -2.45 2.81
C -1.43 -1.46 -1.08
C -1.43 -0.05 -1.68
C -1.40 1.07 -0.63
C -0.05 1.78 -0.39
C -0.39 2.87 0.61
O -0.59 2.64 1.78
H 2.95 3.76 0.63
H 1.96 3.08 1.73
H 2.69 2.03 -0.90
H 3.20 1.30 0.62
H 0.93 0.64 1.15
H 2.60 -0.36 -0.74
H 1.22 -0.10 -1.77
H 1.53 -1.88 0.69
H 1.23 -2.39 -0.95
H -0.72 -0.99 0.89
H -0.97 -3.73 -0.01
H -1.20 -2.19 -1.86
H -2.44 -1.68 -0.73
H -2.35 0.05 -2.26
H -0.62 0.08 -2.39
H -1.79 0.72 0.33
H -2.10 1.86 -0.94
H 0.25 2.26 -1.33
H -0.56 3.88 0.20